# Conformers, computed (isolated molecules, atoms numbered as in the SMILES, hydrogens last, ±0.004 eV)

## NCc1cc(-c2ccccc2)ccc1C(F)(F)F

conformer: shape, ΔE (eV)
- 1: H19-N1-C2-C3 -177°; N1-C2-C3-C4 77°; C4-C5-C6-C7 141°; C13-C14-C15-F16 113°, 0.000
- 2: H19-N1-C2-C3 176°; N1-C2-C3-C4 -75°; C4-C5-C6-C7 -39°; C13-C14-C15-F16 -114°, 0.009
- 3: H19-N1-C2-C3 57°; N1-C2-C3-C4 10°; C4-C5-C6-C7 -39°; C13-C14-C15-F16 126°, 0.026

## NCc1ccc(C(=O)O)cc1C(F)(F)F

- 1: H16-N1-C2-C3 63°; N1-C2-C3-C4 86°; C5-C6-C7-O8 0°; C6-C7-O9-H22 -180°; C10-C11-C12-F13 114°, 0.000
- 2: H16-N1-C2-C3 -169°; N1-C2-C3-C4 18°; C5-C6-C7-O8 -180°; C6-C7-O9-H22 180°; C10-C11-C12-F13 8°, 0.003
- 3: H16-N1-C2-C3 -175°; N1-C2-C3-C4 77°; C5-C6-C7-O8 1°; C6-C7-O9-H22 -180°; C10-C11-C12-F13 113°, 0.019
- 4: H16-N1-C2-C3 -62°; N1-C2-C3-C4 6°; C5-C6-C7-O8 1°; C6-C7-O9-H22 -180°; C10-C11-C12-F13 124°, 0.039
- 5: H16-N1-C2-C3 68°; N1-C2-C3-C4 -116°; C5-C6-C7-O8 1°; C6-C7-O9-H22 180°; C10-C11-C12-F13 -28°, 0.106

## NCc1ccc(C(F)(F)F)cc1C=O

- 1: H15-N1-C2-C3 -49°; N1-C2-C3-C4 105°; C5-C6-C7-F8 150°; C11-C12-C13-O14 -172°; hydrogen bond N1-H···O14 2.26 Å, 0.000
- 2: H15-N1-C2-C3 77°; N1-C2-C3-C4 5°; C5-C6-C7-F8 93°; C11-C12-C13-O14 174°, 0.021
- 3: H15-N1-C2-C3 61°; N1-C2-C3-C4 -114°; C5-C6-C7-F8 81°; C11-C12-C13-O14 1°, 0.049
- 4: H15-N1-C2-C3 -60°; N1-C2-C3-C4 0°; C5-C6-C7-F8 28°; C11-C12-C13-O14 -180°, 0.066
- 5: H15-N1-C2-C3 -55°; N1-C2-C3-C4 101°; C5-C6-C7-F8 22°; C11-C12-C13-O14 -3°, 0.099

## Nc1ccc(Cc2ccccc2)cc1N

- 1: H16-N1-C2-C3 -137°; C4-C5-C6-C7 -120°; C5-C6-C7-C8 63°; C13-C14-N15-H28 -140°, 0.000
- 2: H16-N1-C2-C3 -138°; C4-C5-C6-C7 113°; C5-C6-C7-C8 -62°; C13-C14-N15-H28 -138°, 0.006
- 3: H16-N1-C2-C3 -137°; C4-C5-C6-C7 60°; C5-C6-C7-C8 -118°; C13-C14-N15-H28 -139°, 0.015
- 4: H16-N1-C2-C3 -13°; C4-C5-C6-C7 45°; C5-C6-C7-C8 -118°; C13-C14-N15-H28 -139°, 0.015
- 5: H16-N1-C2-C3 -2°; C4-C5-C6-C7 114°; C5-C6-C7-C8 111°; C13-C14-N15-H28 173°, 0.129